Computed conformers of C[Si](C)(C)[C@@H]1CC[C@H](C2CCC2)C1=O (isolated molecules, atoms numbered as in the SMILES, hydrogens last, machine-learned potential, ±0.004 eV)

conformer  shape                                 relative energy (eV)
1          C1-Si2-C5-C6 -50°; C7-C8-C9-C10 74°   0.000
2          C1-Si2-C5-C6 -58°; C7-C8-C9-C10 171°  0.001
3          C1-Si2-C5-C6 -177°; C7-C8-C9-C10 54°  0.006
4          C1-Si2-C5-C6 175°; C7-C8-C9-C10 -76°  0.021
5          C1-Si2-C5-C6 62°; C7-C8-C9-C10 166°   0.044